## Computed enthalpies of isomers (isolated molecules, 298.15 K)

### C12H24NP (±1 kJ/mol)

isomer	ΔH relative to the lowest isomer listed (kJ/mol)
CP(C)[C@H]1CCCC[C@H]2CCCN[C@@H]21	0.0
CP(C)[C@H]1CCCC[C@H]2CCCN[C@H]21	9.9
CP(C)[C@H]1CCCC[C@@H]2CCCN[C@H]21	10.8
CP(C)[C@H]1CCCC[C@@H]2CCCN[C@@H]21	12.6

### C13H14F3NO (±1.2 kJ/mol)

isomer	ΔH relative to the lowest isomer listed (kJ/mol)
CC(=O)/C=C/N(C)Cc1ccc(C(F)(F)F)cc1	0.0
CC(=O)/C=C\N(C)Cc1ccc(C(F)(F)F)cc1	20.0

### C11H15N6O4PS2 (±1.4 kJ/mol)

isomer	ΔH relative to the lowest isomer listed (kJ/mol)
CNC(=O)N(C(=O)C1CC1)[C@H]([P@](CC#N)c1nnns1)S(C)(=O)=O	0.0
CNC(=O)N(C(=O)C1CC1)[C@H]([P@@](CC#N)c1nnns1)S(C)(=O)=O	0.4

### C14H19N5O4S (±1.4 kJ/mol)

isomer	ΔH relative to the lowest isomer listed (kJ/mol)
CS[C@H]1CC[C@H](C(=O)O)[C@H]([C@H](CO)NC(=O)n2cc(C#N)nn2)C1	0.0
CS[C@H]1CC[C@H](C(=O)O)[C@@H]([C@@H](CO)NC(=O)n2cc(C#N)nn2)C1	2.1
CS[C@H]1CC[C@H](C(=O)O)[C@@H]([C@H](CO)NC(=O)n2cc(C#N)nn2)C1	7.1
CS[C@H]1CC[C@H](C(=O)O)[C@H]([C@@H](CO)NC(=O)n2cc(C#N)nn2)C1	15.9

### C7H7F3O3 (±1 kJ/mol)

isomer	ΔH relative to the lowest isomer listed (kJ/mol)
CC(=O)O/C=C/C(=O)CC(F)(F)F	0.0
CC(=O)O/C=C\C(=O)CC(F)(F)F	4.6

### C4H9BO4S (±0.8 kJ/mol)

isomer	ΔH relative to the lowest isomer listed (kJ/mol)
CS(=O)(=O)C/C=C\B(O)O	0.0
CS(=O)(=O)C/C=C/B(O)O	8.2

### C6H9NO2 (±1.7 kJ/mol)

isomer	ΔH relative to the lowest isomer listed (kJ/mol)
C#CCOC(=O)NCC	0.0
C=CCOCOCC#N	52.8

### C15H24FN3O4 (±4 kJ/mol)

isomer	ΔH relative to the lowest isomer listed (kJ/mol)
CC(=O)N[C@H]1CO[C@@H](C(N)=O)O[C@H]1/C(F)=N/C1CCCCCC1	0.0
CO[C@H](N)[C@H](C)Oc1noc(NO/C=C/C2CCCCC2)c1F	495.1